## Conformers of COC(=O)CC(=O)N(C)CCF (calculated, gas phase, atoms numbered as in the SMILES, hydrogens last, machine-learned potential, ±0.004 eV)

conformer: shape | relative energy (eV)
- 1: C1-O2-C3-O4 1°; O2-C3-C5-C6 33°; C3-C5-C6-O7 -116°; C5-C6-N8-C9 -9°; C6-N8-C10-C11 76° | 0.000
- 2: C1-O2-C3-O4 -1°; O2-C3-C5-C6 -67°; C3-C5-C6-O7 109°; C5-C6-N8-C9 -10°; C6-N8-C10-C11 80° | 0.022
- 3: C1-O2-C3-O4 -5°; O2-C3-C5-C6 -82°; C3-C5-C6-O7 -1°; C5-C6-N8-C9 -10°; C6-N8-C10-C11 80° | 0.032
- 4: C1-O2-C3-O4 5°; O2-C3-C5-C6 85°; C3-C5-C6-O7 -1°; C5-C6-N8-C9 -10°; C6-N8-C10-C11 80° | 0.032
- 5: C1-O2-C3-O4 0°; O2-C3-C5-C6 -168°; C3-C5-C6-O7 104°; C5-C6-N8-C9 11°; C6-N8-C10-C11 -79° | 0.057